**Calculated effects of one substituent (isolated molecules, 298.15 K, machine-learned potential, ±2 kJ/mol)**

Bond dissociation enthalpy

{"substituent": "mercapto", "molecule": "CC(C)CC(=O)N(C)CS", "product": "C[N]C(=O)CC(C)C + [CH2]S", "bond_dissociation_enthalpy_kj_per_mol": 356}
{"substituent": "cyano", "molecule": "CC(C)CC(=O)N(C)CC#N", "product": "C[N]C(=O)CC(C)C + [CH2]C#N", "bond_dissociation_enthalpy_kj_per_mol": 335}
{"substituent": "H", "molecule": "CC(C)CC(=O)N(C)C", "product": "C[N]C(=O)CC(C)C + [CH3]", "bond_dissociation_enthalpy_kj_per_mol": 369}
{"substituent": "methylthio", "molecule": "CSCN(C)C(=O)CC(C)C", "product": "[CH2]SC + C[N]C(=O)CC(C)C", "bond_dissociation_enthalpy_kj_per_mol": 350}
{"substituent": "dimethylamino", "molecule": "CC(C)CC(=O)N(C)CN(C)C", "product": "C[N]C(=O)CC(C)C + [CH2]N(C)C", "bond_dissociation_enthalpy_kj_per_mol": 351}
{"substituent": "cyclopropyl", "molecule": "CC(C)CC(=O)N(C)CC1CC1", "product": "C[N]C(=O)CC(C)C + [CH2]C1CC1", "bond_dissociation_enthalpy_kj_per_mol": 365}
{"substituent": "ethynyl", "molecule": "C#CCN(C)C(=O)CC(C)C", "product": "C#C[CH2] + C[N]C(=O)CC(C)C", "bond_dissociation_enthalpy_kj_per_mol": 320}
{"substituent": "formyl", "molecule": "CC(C)CC(=O)N(C)CC=O", "product": "C[N]C(=O)CC(C)C + [CH2]C=O", "bond_dissociation_enthalpy_kj_per_mol": 345}
{"substituent": "carboxymethyl", "molecule": "CC(C)CC(=O)N(C)CCC(=O)O", "product": "C[N]C(=O)CC(C)C + [CH2]CC(=O)O", "bond_dissociation_enthalpy_kj_per_mol": 376}
{"substituent": "bromo", "molecule": "CC(C)CC(=O)N(C)CBr", "product": "C[N]C(=O)CC(C)C + [CH2]Br", "bond_dissociation_enthalpy_kj_per_mol": 384}
{"substituent": "fluoro", "molecule": "CC(C)CC(=O)N(C)CF", "product": "C[N]C(=O)CC(C)C + [CH2]F", "bond_dissociation_enthalpy_kj_per_mol": 400}
{"substituent": "acetamido", "molecule": "CC(=O)NCN(C)C(=O)CC(C)C", "product": "[CH2]NC(C)=O + C[N]C(=O)CC(C)C", "bond_dissociation_enthalpy_kj_per_mol": 368}

{"substituent": "trifluoromethoxy", "molecule": "CN(C)CC(=O)CC(O)OC(F)(F)F", "product": "CN(C)CC(=O)C[C](O)OC(F)(F)F + [H]", "bond_dissociation_enthalpy_kj_per_mol": 410}
{"substituent": "H", "molecule": "CN(C)CC(=O)CCO", "product": "CN(C)CC(=O)C[CH]O + [H]", "bond_dissociation_enthalpy_kj_per_mol": 390}
{"substituent": "aminomethyl", "molecule": "CN(C)CC(=O)CC(O)CN", "product": "CN(C)CC(=O)C[C](O)CN + [H]", "bond_dissociation_enthalpy_kj_per_mol": 395}
{"substituent": "4-chlorophenyl", "molecule": "CN(C)CC(=O)CC(O)c1ccc(Cl)cc1", "product": "CN(C)CC(=O)C[C](O)c1ccc(Cl)cc1 + [H]", "bond_dissociation_enthalpy_kj_per_mol": 340}
{"substituent": "methylthio", "molecule": "CSC(O)CC(=O)CN(C)C", "product": "CS[C](O)CC(=O)CN(C)C + [H]", "bond_dissociation_enthalpy_kj_per_mol": 377}
{"substituent": "methyl", "molecule": "CC(O)CC(=O)CN(C)C", "product": "C[C](O)CC(=O)CN(C)C + [H]", "bond_dissociation_enthalpy_kj_per_mol": 388}
{"substituent": "hydroxy", "molecule": "CN(C)CC(=O)CC(O)O", "product": "CN(C)CC(=O)C[C](O)O + [H]", "bond_dissociation_enthalpy_kj_per_mol": 395}

Condensation of the acid with methylamine with CN

{"substituent": "cyclobutyl", "molecule": "C[Si](C)(C)CC(C(=O)O)C1CCC1", "product": "CNC(=O)C(C[Si](C)(C)C)C1CCC1 + O", "reaction_enthalpy_kj_per_mol": -31}
{"substituent": "H", "molecule": "C[Si](C)(C)CCC(=O)O", "product": "CNC(=O)CC[Si](C)(C)C + O", "reaction_enthalpy_kj_per_mol": -26}
{"substituent": "difluoromethyl", "molecule": "C[Si](C)(C)CC(C(=O)O)C(F)F", "product": "CNC(=O)C(C[Si](C)(C)C)C(F)F + O", "reaction_enthalpy_kj_per_mol": -37}
{"substituent": "chloro", "molecule": "C[Si](C)(C)CC(Cl)C(=O)O", "product": "CNC(=O)C(Cl)C[Si](C)(C)C + O", "reaction_enthalpy_kj_per_mol": -45}
{"substituent": "formyl", "molecule": "C[Si](C)(C)CC(C=O)C(=O)O", "product": "CNC(=O)C(C=O)C[Si](C)(C)C + O", "reaction_enthalpy_kj_per_mol": -38}
{"substituent": "carboxy", "molecule": "C[Si](C)(C)CC(C(=O)O)C(=O)O", "product": "CNC(=O)C(C[Si](C)(C)C)C(=O)O + O", "reaction_enthalpy_kj_per_mol": -40}